**Deprotonation enthalpies, calculated (gas phase, 298.15 K, from a machine-learned potential, ±0.5 kcal/mol)**

CC(=O)NC1CCN(C=O)CC1

ion formed,atom,deprotonation enthalpy (kcal/mol)
CC(=O)[N-]C1CCN(C=O)CC1,N,350.1
[CH2-]C(=O)NC1CCN(C=O)CC1,C,369.8

CC(=O)NC1CCN(CO)CC1

ion formed,atom,deprotonation enthalpy (kcal/mol)
CC(=O)[N-]C1CCN(CO)CC1,N,354.6
CC(=O)NC1CCN(C[O-])CC1,O,364.1
[CH2-]C(=O)NC1CCN(CO)CC1,C,373.3

CC(=O)NC1CCN(Cc2ccccc2)CC1

ion formed,atom,deprotonation enthalpy (kcal/mol)
CC(=O)[N-]C1CCN(Cc2ccccc2)CC1,N,356.3
[CH2-]C(=O)NC1CCN(Cc2ccccc2)CC1,C,374.6